Computed enthalpies of homolysis of CCC(CO)OP(=O)(O)O (gas phase, 298.15 K, machine-learned potential, ±0.02 eV):

bond: radicals formed | enthalpy of homolysis (eV)
- O-P: CCC(CO)O[P](=O)O + [OH] (hydroxyl radical) | 5.482
- O-H: CCC(CO)OP([O])(=O)O + [H] (hydrogen atom) | 5.122
- O-P: CCC([O])CO + O=[P](O)O | 5.086
- O-H: CCC(C[O])OP(=O)(O)O + [H] (hydrogen atom) | 4.704
- C-H: [CH2]CC(CO)OP(=O)(O)O + [H] (hydrogen atom) | 4.425
- C-O: CC[CH]CO + [O]P(=O)(O)O | 4.356
- C-H: C[CH]C(CO)OP(=O)(O)O + [H] (hydrogen atom) | 4.339
- C-O: [CH2]C(CC)OP(=O)(O)O + [OH] (hydroxyl radical) | 4.325
- C-H: CC[C](CO)OP(=O)(O)O + [H] (hydrogen atom) | 4.271
- C-H: CCC([CH]O)OP(=O)(O)O + [H] (hydrogen atom) | 4.130
- C-C: CC[CH]OP(=O)(O)O + [CH2]O | 3.987
- C-C: [CH2]C (ethyl radical) + O=P(O)(O)O[CH]CO | 3.962
- C-C: [CH3] (methyl radical) + [CH2]C(CO)OP(=O)(O)O | 3.960